Proton affinities (calculated, gas phase, 298.15 K, from a machine-learned potential, ±0.02 eV)

COCSCC(C)=O

ion formed: atom; proton affinity (eV)
C[OH+]CSCC(C)=O: O; 9.222
COCSCC(C)=[OH+]: O; 9.194
COC[SH+]CC(C)=O: S; 8.810

C=Cc1cnncn1

C=Cc1cn[nH+]cn1: N; 9.337
C=Cc1c[nH+]ncn1: N; 9.138
C=Cc1cnnc[nH+]1: N; 8.829